# Computed bonds broken and formed (isolated molecules, 298.15 K, bond dissociation enthalpies in kJ/mol, machine-learned potential, ±2 kJ/mol)

CC(C)C1CC(Br)OC1=O + F (hydrogen fluoride) -> CF (fluoromethane) + CCC1CC(Br)OC1=O
Broken: C-C in CC(C)C1CC(Br)OC1=O 373, F-H in F (hydrogen fluoride) 570
Formed: C-F in CF (fluoromethane) 461, C-H in CCC1CC(Br)OC1=O 417
ΔH = 943 - 878 = 65 kJ/mol

CC(C)C1CC(C2CC2)C(=O)O1 + [H][H] (hydrogen) -> C1CC1 (cyclopropane) + CC(C)C1CCC(=O)O1
Broken: C-C in CC(C)C1CC(C2CC2)C(=O)O1 391, H-H in [H][H] (hydrogen) 435
Formed: C-H in C1CC1 (cyclopropane) 455, C-H in CC(C)C1CCC(=O)O1 399
ΔH = 826 - 854 = -28 kJ/mol

CC(C)C1CC(CN)OC1=O + BrBr (bromine) -> CBr (bromomethane) + CC(Br)C1CC(CN)OC1=O
Broken: C-C in CC(C)C1CC(CN)OC1=O 370, Br-Br in BrBr (bromine) 192
Formed: C-Br in CBr (bromomethane) 294, C-Br in CC(Br)C1CC(CN)OC1=O 295
ΔH = 562 - 589 = -27 kJ/mol

CC(C)C1CC(CO)OC1=O + O (water) -> CO (methanol) + CCC1CC(CO)OC1=O
Broken: C-C in CC(C)C1CC(CO)OC1=O 370, O-H in O (water) 496
Formed: C-O in CO (methanol) 384, C-H in CCC1CC(CO)OC1=O 414
ΔH = 866 - 798 = 68 kJ/mol